Vibrations of NN[C@@]1(N)CCN[C@@H]2CNCC[C@H]21, C8H19N5 (computed, gas phase, harmonic)

Vibrational wavenumbers, cm⁻¹: 86, 113, 139, 195, 214, 221, 253, 281, 324, 336, 358, 371, 386, 408, 445, 454, 488, 507, 556, 607, 650, 763, 803, 806, 823, 857, 868, 905, 912, 938, 960, 975, 1006, 1019, 1029, 1077, 1086, 1094, 1120, 1132, 1150, 1152, 1178, 1187, 1206, 1214, 1231, 1258, 1266, 1302, 1312, 1316, 1341, 1353, 1362, 1371, 1377, 1385, 1392, 1408, 1431, 1474, 1484, 1490, 1493, 1498, 1503, 1512, 1520, 1638, 1672, 2903, 2926, 2960, 3019, 3036, 3051, 3055, 3084, 3087, 3098, 3100, 3101, 3472, 3472, 3477, 3508, 3542, 3560, 3584
Zero-point energy: 184.5 kcal/mol
Entropy at 298.15 K (vibrations below 60 cm^-1 counted as 60): 442.4 J/(mol K)
Rotational constants (GHz): 1.231, 0.658, 0.516